Effects of one substituent, computed (isolated molecules, 298.15 K, ±0.5 kcal/mol)

Bond dissociation enthalpy

substituent: molecule; product; bond dissociation enthalpy (kcal/mol)
- isopropenyl: C=C(C)CC(O)O; C=C(C)CC([O])O + [H]; 106.4
- 4-cyanophenyl: N#Cc1ccc(CC(O)O)cc1; N#Cc1ccc(CC([O])O)cc1 + [H]; 107.1
- chloro: OC(O)CCl; [O]C(O)CCl + [H]; 108.1
- carboxy: O=C(O)CC(O)O; [O]C(O)CC(=O)O + [H]; 108.6
- carbamoyl: NC(=O)CC(O)O; NC(=O)CC([O])O + [H]; 108.8

- carbamoyl: [N-]=[N+]=Cc1ccc(C(N)=O)cc1; [N-]=[N+]=Cc1c[c]c(C(N)=O)cc1 + [H]; 110.8
- methoxy: COc1ccc(C=[N+]=[N-])cc1; COc1[c]cc(C=[N+]=[N-])cc1 + [H]; 112.6
- H: [N-]=[N+]=Cc1ccccc1; [N-]=[N+]=Cc1c[c]ccc1 + [H]; 112.6
- mercapto: [N-]=[N+]=Cc1ccc(S)cc1; [N-]=[N+]=Cc1c[c]c(S)cc1 + [H]; 112.8
- nitro: [N-]=[N+]=Cc1ccc([N+](=O)[O-])cc1; [N-]=[N+]=Cc1c[c]c([N+](=O)[O-])cc1 + [H]; 115.6

Deprotonation enthalpy

substituent: molecule; product; deprotonation enthalpy (kcal/mol)
- nitro: O=C(O)CSC[N+](=O)[O-]; O=C(O)CS[CH-][N+](=O)[O-]; 331.2
- acetyl: CC(=O)CSCC(=O)O; CC(=O)[CH-]SCC(=O)O; 332.3
- formyl: O=CCSCC(=O)O; O=C[CH-]SCC(=O)O; 341.6
- methylsulfonyl: CS(=O)(=O)CSCC(=O)O; CS(=O)(=O)[CH-]SCC(=O)O; 342.9
- cyano: N#CCSCC(=O)O; N#C[CH-]SCC(=O)O; 346.0